Relaxed molecules: calculated positions (Å); atoms in the order of the SMILES, hydrogens last

C1: at (1.448, 3.595, -1.356)
C2: at (0.473, 2.646, -0.824)
C3: at (-0.326, 1.853, -0.388)
C4: at (-1.274, 0.881, 0.170)
C5: at (-2.047, 1.441, 1.384)
C6: at (-1.211, 1.029, 2.603)
C7: at (-0.503, -0.200, 2.109)
C8: at (-0.541, -0.311, 0.774)
C9: at (0.064, -1.359, -0.055)
C10: at (0.219, -1.178, -1.433)
C11: at (0.792, -2.162, -2.229)
C12: at (1.214, -3.346, -1.644)
Cl13: at (1.927, -4.581, -2.627)
C14: at (1.066, -3.560, -0.279)
C15: at (0.491, -2.570, 0.502)
H16: at (1.062, 4.087, -2.247)
H17: at (1.681, 4.362, -0.619)
H18: at (2.373, 3.086, -1.620)
H19: at (-1.960, 0.568, -0.620)
H20: at (-3.016, 0.944, 1.432)
H21: at (-2.210, 2.514, 1.307)
H22: at (-0.486, 1.802, 2.874)
H23: at (-1.824, 0.842, 3.484)
H24: at (0.022, -0.878, 2.768)
H25: at (-0.090, -0.249, -1.891)
H26: at (0.912, -2.014, -3.292)
H27: at (1.389, -4.493, 0.158)
H28: at (0.359, -2.750, 1.560)

Bonds of each atom but hydrogen, with their lengths:
C1: C2 1.461, H16 1.089, H17 1.089, H18 1.088
C2: C1 1.461, C3 1.207
C3: C2 1.207, C4 1.468
C4: C3 1.468, C5 1.544, C8 1.524, H19 1.092
C5: C4 1.544, C6 1.534, H20 1.090, H21 1.088
C6: C5 1.534, C7 1.502, H22 1.094, H23 1.089
C7: C6 1.502, C8 1.340, H24 1.081
C8: C4 1.524, C7 1.340, C9 1.467
C9: C8 1.467, C10 1.398, C15 1.400
C10: C9 1.398, C11 1.389, H25 1.081
C11: C10 1.389, C12 1.386, H26 1.080
C12: C11 1.386, Cl13 1.732, C14 1.390
Cl13: C12 1.732
C14: C12 1.390, C15 1.386, H27 1.080
C15: C9 1.400, C14 1.386, H28 1.081

Double bond: C7=C8
Triple bond: C2#C3
Aromatic bonds: C9:C10, C9:C15, C10:C11, C11:C12, C12:C14, C14:C15

SMILES: CC#C[C@@H]1CCC=C1c1ccc(Cl)cc1

---

F1: at (-2.874, -2.240, -1.262)
C2: at (-1.566, -2.437, -1.592)
F3: at (-1.494, -2.337, -2.948)
C4: at (-0.704, -1.423, -0.937)
C5: at (0.742, -1.761, -0.700)
C6: at (-0.215, -1.709, 0.453)
C7: at (-0.164, -0.624, 1.513)
C8: at (0.224, 0.736, 1.002)
C9: at (1.565, 1.112, 0.921)
C10: at (1.927, 2.361, 0.427)
C11: at (0.948, 3.255, 0.008)
C12: at (-0.392, 2.894, 0.089)
C13: at (-0.748, 1.644, 0.581)
H14: at (-1.305, -3.461, -1.319)
H15: at (-0.942, -0.400, -1.194)
H16: at (1.095, -2.729, -1.025)
H17: at (1.446, -0.951, -0.815)
H18: at (-0.509, -2.675, 0.847)
H19: at (0.543, -0.933, 2.285)
H20: at (-1.146, -0.562, 1.986)
H21: at (2.330, 0.424, 1.256)
H22: at (2.971, 2.635, 0.372)
H23: at (1.227, 4.227, -0.373)
H24: at (-1.161, 3.586, -0.226)
H25: at (-1.793, 1.368, 0.646)

Bonds of each atom but hydrogen, with their lengths:
F1: C2 1.363
C2: F1 1.363, F3 1.362, C4 1.483, H14 1.091
F3: C2 1.362
C4: C2 1.483, C5 1.504, C6 1.501, H15 1.081
C5: C4 1.504, C6 1.499, H16 1.080, H17 1.079
C6: C4 1.501, C5 1.499, C7 1.518, H18 1.084
C7: C6 1.518, C8 1.504, H19 1.091, H20 1.092
C8: C7 1.504, C9 1.395, C13 1.395
C9: C8 1.395, C10 1.391, H21 1.082
C10: C9 1.391, C11 1.390, H22 1.081
C11: C10 1.390, C12 1.390, H23 1.081
C12: C11 1.390, C13 1.390, H24 1.081
C13: C8 1.395, C12 1.390, H25 1.083

Aromatic bonds: C8:C9, C8:C13, C9:C10, C10:C11, C11:C12, C12:C13

SMILES: FC(F)[C@@H]1C[C@H]1Cc1ccccc1

---

O1: at (-0.848, -1.025, 0.984)
C2: at (0.330, -0.761, 0.953)
C3: at (1.354, -1.763, 1.442)
F4: at (2.633, -1.260, 1.370)
S5: at (1.001, 0.756, 0.363)
C6: at (-0.554, 1.526, -0.141)
Si7: at (-1.069, 0.937, -1.850)
H8: at (1.287, -2.654, 0.821)
H9: at (1.127, -2.016, 2.476)
H10: at (-0.374, 2.600, -0.130)
H11: at (-1.307, 1.289, 0.611)
H12: at (-1.041, -0.534, -1.899)
H13: at (-2.425, 1.427, -2.164)
H14: at (-0.115, 1.479, -2.836)

Bonds of each atom but hydrogen, with their lengths:
O1: C2 1.208
C2: O1 1.208, C3 1.514, S5 1.761
C3: C2 1.514, F4 1.376, H8 1.088, H9 1.088
F4: C3 1.376
S5: C2 1.761, C6 1.807
C6: S5 1.807, Si7 1.880, H10 1.089, H11 1.090
Si7: C6 1.880, H12 1.472, H13 1.476, H14 1.475

Double bond: O1=C2

SMILES: O=C(CF)SC[SiH3]

---

C1: at (-2.846, 0.398, 3.690)
O2: at (-2.180, 1.290, 2.790)
C3: at (-1.246, 0.711, 2.019)
O4: at (-0.974, -0.464, 2.088)
C5: at (-0.652, 1.698, 1.047)
C6: at (-1.567, 1.764, -0.198)
C7: at (-1.050, 0.625, -1.067)
C8: at (0.474, 0.764, -0.956)
C9: at (1.234, -0.471, -1.356)
C10: at (1.086, -1.663, -0.641)
C11: at (1.771, -2.808, -1.026)
C12: at (2.619, -2.782, -2.130)
C13: at (2.778, -1.602, -2.845)
C14: at (2.087, -0.457, -2.458)
C15: at (0.709, 1.220, 0.507)
H16: at (-2.134, -0.034, 4.388)
H17: at (-3.577, 1.003, 4.213)
H18: at (-3.331, -0.403, 3.137)
H19: at (-0.600, 2.664, 1.547)
H20: at (-1.408, 2.720, -0.700)
H21: at (-2.624, 1.691, 0.053)
H22: at (-1.397, 0.674, -2.098)
H23: at (-1.361, -0.335, -0.651)
H24: at (0.780, 1.576, -1.623)
H25: at (0.433, -1.690, 0.223)
H26: at (1.645, -3.723, -0.464)
H27: at (3.152, -3.675, -2.428)
H28: at (3.436, -1.570, -3.701)
H29: at (2.214, 0.461, -3.017)
H30: at (1.447, 2.019, 0.547)
H31: at (1.081, 0.394, 1.109)

Bonds of each atom but hydrogen, with their lengths:
C1: O2 1.432, H16 1.087, H17 1.083, H18 1.087
O2: C1 1.432, C3 1.342
C3: O2 1.342, O4 1.208, C5 1.507
O4: C3 1.208
C5: C3 1.507, C6 1.546, C15 1.540, H19 1.089
C6: C5 1.546, C7 1.523, H20 1.091, H21 1.089
C7: C6 1.523, C8 1.534, H22 1.089, H23 1.092
C8: C7 1.534, C9 1.504, C15 1.550, H24 1.094
C9: C8 1.504, C10 1.398, C14 1.394
C10: C9 1.398, C11 1.389, H25 1.083
C11: C10 1.389, C12 1.392, H26 1.081
C12: C11 1.392, C13 1.389, H27 1.082
C13: C12 1.389, C14 1.392, H28 1.080
C14: C9 1.394, C13 1.392, H29 1.082
C15: C5 1.540, C8 1.550, H30 1.088, H31 1.088

Double bond: C3=O4
Aromatic bonds: C9:C10, C9:C14, C10:C11, C11:C12, C12:C13, C13:C14

SMILES: COC(=O)[C@@H]1CC[C@H](c2ccccc2)C1

---

N1: at (-0.162, -2.042, 4.817)
C2: at (-0.297, -1.391, 3.641)
O3: at (-1.047, -0.450, 3.467)
N4: at (0.570, -1.970, 2.657)
C5: at (0.415, -1.473, 1.483)
C6: at (1.193, -1.964, 0.367)
C7: at (1.210, -1.414, -0.865)
C8: at (0.582, -0.169, -1.309)
C9: at (0.445, 0.961, -0.493)
C10: at (-0.167, 2.113, -0.960)
C11: at (-0.659, 2.179, -2.266)
N12: at (-1.225, 3.354, -2.749)
C13: at (-0.497, 1.070, -3.099)
C14: at (0.123, -0.075, -2.629)
H15: at (0.506, -2.782, 4.895)
H16: at (-0.687, -1.730, 5.611)
H17: at (-0.335, -0.700, 1.317)
H18: at (1.760, -2.865, 0.551)
H19: at (1.748, -1.955, -1.635)
H20: at (0.849, 0.955, 0.508)
H21: at (-0.249, 2.976, -0.313)
H22: at (-1.840, 3.234, -3.536)
H23: at (-1.627, 3.949, -2.046)
H24: at (-0.851, 1.112, -4.121)
H25: at (0.240, -0.923, -3.291)

Bonds of each atom but hydrogen, with their lengths:
N1: C2 1.351, H15 1.000, H16 1.002
C2: N1 1.351, O3 1.216, N4 1.434
O3: C2 1.216
N4: C2 1.434, C5 1.284
C5: N4 1.284, C6 1.446, H17 1.090
C6: C5 1.446, C7 1.349, H18 1.080
C7: C6 1.349, C8 1.463, H19 1.084
C8: C7 1.463, C9 1.401, C14 1.401
C9: C8 1.401, C10 1.386, H20 1.079
C10: C9 1.386, C11 1.397, H21 1.082
C11: C10 1.397, N12 1.391, C13 1.396
N12: C11 1.391, H22 1.006, H23 1.005
C13: C11 1.396, C14 1.384, H24 1.082
C14: C8 1.401, C13 1.384, H25 1.082

Double bonds: C2=O3, N4=C5, C6=C7
Aromatic bonds: C8:C9, C8:C14, C9:C10, C10:C11, C11:C13, C13:C14

SMILES: NC(=O)/N=C/C=C\c1ccc(N)cc1

---

C1: at (1.601, -0.537, -2.942)
C2: at (0.693, -0.009, -1.866)
C3: at (-0.253, 0.974, -2.144)
C4: at (-1.105, 1.430, -1.143)
C5: at (-1.021, 0.913, 0.144)
C6: at (-0.078, -0.071, 0.447)
C7: at (0.053, -0.648, 1.807)
C8: at (-1.165, -0.862, 2.671)
C9: at (-0.176, 0.203, 3.030)
C10: at (0.767, -0.515, -0.569)
H11: at (1.151, -1.396, -3.440)
H12: at (1.796, 0.221, -3.700)
H13: at (2.554, -0.857, -2.526)
H14: at (-0.321, 1.387, -3.142)
H15: at (-1.834, 2.196, -1.365)
H16: at (-1.691, 1.281, 0.908)
H17: at (0.827, -1.398, 1.895)
H18: at (-1.197, -1.755, 3.276)
H19: at (-2.114, -0.553, 2.259)
H20: at (0.467, 0.038, 3.882)
H21: at (-0.457, 1.231, 2.861)
H22: at (1.506, -1.275, -0.343)

Bonds of each atom but hydrogen, with their lengths:
C1: C2 1.504, H11 1.090, H12 1.090, H13 1.088
C2: C1 1.504, C3 1.392, C10 1.394
C3: C2 1.392, C4 1.391, H14 1.082
C4: C3 1.391, C5 1.390, H15 1.081
C5: C4 1.390, C6 1.396, H16 1.081
C6: C5 1.396, C7 1.483, C10 1.394
C7: C6 1.483, C8 1.509, C9 1.507, H17 1.081
C8: C7 1.509, C9 1.497, H18 1.079, H19 1.080
C9: C7 1.507, C8 1.497, H20 1.080, H21 1.079
C10: C2 1.394, C6 1.394, H22 1.084

Aromatic bonds: C2:C3, C2:C10, C3:C4, C4:C5, C5:C6, C6:C10

SMILES: Cc1cccc(C2CC2)c1

---

C1: at (1.006, 0.638, -2.524)
C2: at (1.116, 1.081, -1.273)
C3: at (1.359, 0.169, -0.119)
Cl4: at (2.842, 0.695, 0.758)
C5: at (0.217, 0.146, 0.881)
S6: at (-1.251, -0.554, 0.076)
C7: at (-2.194, -0.746, 1.591)
O8: at (-0.858, -1.914, -0.366)
H9: at (0.803, 1.314, -3.341)
H10: at (1.108, -0.414, -2.754)
H11: at (1.006, 2.134, -1.040)
H12: at (1.554, -0.842, -0.467)
H13: at (0.467, -0.491, 1.729)
H14: at (-0.027, 1.153, 1.227)
H15: at (-3.145, -1.194, 1.319)
H16: at (-1.647, -1.404, 2.264)
H17: at (-2.357, 0.233, 2.041)

Bonds of each atom but hydrogen, with their lengths:
C1: C2 1.332, H9 1.080, H10 1.082
C2: C1 1.332, C3 1.491, H11 1.084
C3: C2 1.491, Cl4 1.801, C5 1.518, H12 1.087
Cl4: C3 1.801
C5: C3 1.518, S6 1.815, H13 1.090, H14 1.092
S6: C5 1.815, C7 1.795, O8 1.483
C7: S6 1.795, H15 1.086, H16 1.089, H17 1.090
O8: S6 1.483

Double bonds: C1=C2, S6=O8

SMILES: C=C[C@@H](Cl)C[S@](C)=O

---

C1: at (-1.103, -0.858, -1.714)
N2: at (-0.012, -1.222, -0.833)
C3: at (1.326, -1.160, -1.405)
C4: at (1.849, 0.252, -1.474)
C5: at (2.115, 0.948, -0.292)
C6: at (2.573, 2.257, -0.329)
C7: at (2.768, 2.874, -1.561)
Cl8: at (3.333, 4.511, -1.611)
C9: at (2.516, 2.203, -2.747)
C10: at (2.057, 0.889, -2.692)
C11: at (-0.145, -1.587, 0.470)
O12: at (0.827, -1.795, 1.187)
C13: at (-1.542, -1.711, 1.032)
P14: at (-2.220, -0.067, 1.571)
C15: at (-1.060, 0.291, 2.943)
C16: at (-3.652, -0.695, 2.532)
H17: at (-1.382, -1.688, -2.367)
H18: at (-0.787, -0.019, -2.332)
H19: at (-1.968, -0.533, -1.146)
H20: at (1.971, -1.774, -0.782)
H21: at (1.287, -1.591, -2.408)
H22: at (1.963, 0.450, 0.657)
H23: at (2.784, 2.798, 0.582)
H24: at (2.676, 2.700, -3.691)
H25: at (1.861, 0.358, -3.615)
H26: at (-2.239, -2.140, 0.310)
H27: at (-1.468, -2.375, 1.893)
H28: at (-0.969, -0.553, 3.627)
H29: at (-0.075, 0.517, 2.540)
H30: at (-1.418, 1.163, 3.488)
H31: at (-3.349, -1.439, 3.269)
H32: at (-4.136, 0.136, 3.044)
H33: at (-4.381, -1.139, 1.855)

Bonds of each atom but hydrogen, with their lengths:
C1: N2 1.449, H17 1.092, H18 1.089, H19 1.085
N2: C1 1.449, C3 1.456, C11 1.360
C3: N2 1.456, C4 1.507, H20 1.087, H21 1.092
C4: C3 1.507, C5 1.397, C10 1.390
C5: C4 1.397, C6 1.387, H22 1.082
C6: C5 1.387, C7 1.392, H23 1.080
C7: C6 1.392, Cl8 1.732, C9 1.386
Cl8: C7 1.732
C9: C7 1.386, C10 1.393, H24 1.079
C10: C4 1.390, C9 1.393, H25 1.083
C11: N2 1.360, O12 1.226, C13 1.511
O12: C11 1.226
C13: C11 1.511, P14 1.858, H26 1.091, H27 1.090
P14: C13 1.858, C15 1.832, C16 1.835
C15: P14 1.832, H28 1.090, H29 1.088, H30 1.089
C16: P14 1.835, H31 1.090, H32 1.089, H33 1.089

Double bond: C11=O12
Aromatic bonds: C4:C5, C4:C10, C5:C6, C6:C7, C7:C9, C9:C10

SMILES: CN(Cc1ccc(Cl)cc1)C(=O)CP(C)C